Calculated tautomeric equilibria (isolated molecules, 298.15 K, ±0.4 kcal/mol)

{"tautomer_a": "O=NCC(=O)O", "tautomer_b": "O=C(O)C=NO", "delta_h_a_to_b_kcal_per_mol": -16.2, "delta_g_a_to_b_kcal_per_mol": -15.1}
{"tautomer_a": "ON=C=C(O)O", "tautomer_b": "O=C(O)C=NO", "delta_h_a_to_b_kcal_per_mol": -48.8, "delta_g_a_to_b_kcal_per_mol": -47.9}
{"tautomer_a": "COC(C)CC=C(N)O", "tautomer_b": "COC(C)CCC(N)=O", "delta_h_a_to_b_kcal_per_mol": -20.3, "delta_g_a_to_b_kcal_per_mol": -21.8}
{"tautomer_a": "COC(C)CCC(=N)O", "tautomer_b": "COC(C)CCC(N)=O", "delta_h_a_to_b_kcal_per_mol": -12.7, "delta_g_a_to_b_kcal_per_mol": -14.6}
{"tautomer_a": "CC=C1C=CC=CN1", "tautomer_b": "CCc1ccccn1", "delta_h_a_to_b_kcal_per_mol": -21.2, "delta_g_a_to_b_kcal_per_mol": -20.8}
{"tautomer_a": "C=C(O)N=CCC(=O)O", "tautomer_b": "CC(=O)N=CCC(=O)O", "delta_h_a_to_b_kcal_per_mol": -14.2, "delta_g_a_to_b_kcal_per_mol": -15.6}
{"tautomer_a": "C=C(O)NC=CC(=O)O", "tautomer_b": "CC(=O)N=CCC(=O)O", "delta_h_a_to_b_kcal_per_mol": -8.1, "delta_g_a_to_b_kcal_per_mol": -9.5}
{"tautomer_a": "C=C(O)N=CC=C(O)O", "tautomer_b": "CC(=O)N=CCC(=O)O", "delta_h_a_to_b_kcal_per_mol": -19.8, "delta_g_a_to_b_kcal_per_mol": -22.0}
{"tautomer_a": "CC(=CO)CCBr", "tautomer_b": "CC(C=O)CCBr", "delta_h_a_to_b_kcal_per_mol": -7.5, "delta_g_a_to_b_kcal_per_mol": -7.6}
{"tautomer_a": "CC(C)(Cl)C=C(O)O", "tautomer_b": "CC(C)(Cl)CC(=O)O", "delta_h_a_to_b_kcal_per_mol": -23.2, "delta_g_a_to_b_kcal_per_mol": -23.4}